Geometry (calculated, gas phase, Å, at the energy minimum)

19
C6H9N3O
H -3.1861 -0.0804 -0.0358
C -2.4648 0.7274 -0.1698
C 3.4723 -1.0312 1.0411
C -0.5762 -0.6810 -1.1089
N 1.0575 -0.0269 0.9575
H 4.3967 -1.5658 0.8536
N 0.6458 -1.1908 -1.0858
N -2.7226 1.3283 -1.4772
H -2.5966 1.4141 0.6740
C 1.3981 -0.8317 -0.0389
H -2.1243 2.1319 -1.6169
H 3.6502 0.0411 1.0737
H -3.6781 1.6529 -1.5359
H -1.1986 -0.9498 -1.9530
H -0.4701 1.1332 1.7066
C -1.0713 0.1731 -0.1182
H 3.0335 -1.3440 1.9857
C -0.1852 0.4696 0.8980
O 2.6198 -1.3700 -0.0498
SMILES: COc1ncc(CN)cn1